Conformers, computed (isolated molecules, atoms numbered as in the SMILES, hydrogens last, ±0.1 kcal/mol)

ONCc1ncccc1OC(F)(F)F

conformer: shape | energy above the lowest (kcal/mol)
1: H15-O1-N2-C3 124°; O1-N2-C3-C4 60°; N2-C3-C4-N5 44°; C8-C9-O10-C11 -79°; C9-O10-C11-F12 -178° | 0.00
2: H15-O1-N2-C3 125°; O1-N2-C3-C4 164°; N2-C3-C4-N5 -45°; C8-C9-O10-C11 -87°; C9-O10-C11-F12 -58° | 0.52
3: H15-O1-N2-C3 -65°; O1-N2-C3-C4 64°; N2-C3-C4-N5 -6°; C8-C9-O10-C11 -79°; C9-O10-C11-F12 -56°; hydrogen bond O1-H···N5 2.05 Å | 0.61
4: H15-O1-N2-C3 -65°; O1-N2-C3-C4 63°; N2-C3-C4-N5 -2°; C8-C9-O10-C11 4°; C9-O10-C11-F12 -62°; hydrogen bond O1-H···N5 2.06 Å | 0.80
5: H15-O1-N2-C3 123°; O1-N2-C3-C4 162°; N2-C3-C4-N5 -34°; C8-C9-O10-C11 3°; C9-O10-C11-F12 -62° | 1.36

C/C(=C/F)CC(=O)O

1: C1-C2-C5-C6 -68°; C2-C5-C6-O7 -2°; C5-C6-O8-H15 180° | 0.00
2: C1-C2-C5-C6 -66°; C2-C5-C6-O7 -84°; C5-C6-O8-H15 -178° | 1.45
3: C1-C2-C5-C6 -85°; C2-C5-C6-O7 -151°; C5-C6-O8-H15 179° | 1.48
4: C1-C2-C5-C6 91°; C2-C5-C6-O7 -109°; C5-C6-O8-H15 -1° | 3.40
5: C1-C2-C5-C6 -68°; C2-C5-C6-O7 -1°; C5-C6-O8-H15 2° | 4.88

CNC(=O)c1ncc(F)cc1O

1: C1-N2-C3-O4 -1°; N2-C3-C5-N6 -1°; C10-C11-O12-H19 -180°; hydrogen bond O12-H···O4 1.68 Å | 0.00
2: C1-N2-C3-O4 -179°; N2-C3-C5-N6 0°; C10-C11-O12-H19 -180°; hydrogen bond O12-H···O4 1.62 Å | 7.44

O=C(O)[C@H](NC(F)(F)F)c1ccco1

1: O1-C2-O3-H15 1°; O1-C2-C4-N5 18°; C2-C4-N5-C6 91°; C4-N5-C6-F7 -172°; C2-C4-C10-C11 -119° | 0.00
2: O1-C2-O3-H15 1°; O1-C2-C4-N5 -6°; C2-C4-N5-C6 141°; C4-N5-C6-F7 -176°; C2-C4-C10-C11 93°; hydrogen bond N5-H···O1 2.11 Å | 0.01
3: O1-C2-O3-H15 1°; O1-C2-C4-N5 32°; C2-C4-N5-C6 83°; C4-N5-C6-F7 -51°; C2-C4-C10-C11 27° | 0.11
4: O1-C2-O3-H15 0°; O1-C2-C4-N5 -145°; C2-C4-N5-C6 74°; C4-N5-C6-F7 -174°; C2-C4-C10-C11 -107° | 1.34
5: O1-C2-O3-H15 178°; O1-C2-C4-N5 -167°; C2-C4-N5-C6 98°; C4-N5-C6-F7 59°; C2-C4-C10-C11 -20°; hydrogen bond O3-H···N5 2.02 Å | 1.45

COCCC(=O)C(=O)Cc1ccco1

1: C1-O2-C3-C4 -176°; O2-C3-C4-C5 42°; C3-C4-C5-O6 -139°; C4-C5-C7-O8 35°; C5-C7-C9-C10 -176° | 0.00
2: C1-O2-C3-C4 -173°; O2-C3-C4-C5 42°; C3-C4-C5-O6 -141°; C4-C5-C7-O8 35°; C5-C7-C9-C10 179° | 0.01
3: C1-O2-C3-C4 180°; O2-C3-C4-C5 -43°; C3-C4-C5-O6 124°; C4-C5-C7-O8 -11°; C5-C7-C9-C10 86° | 0.70
4: C1-O2-C3-C4 -180°; O2-C3-C4-C5 -179°; C3-C4-C5-O6 -1°; C4-C5-C7-O8 -2°; C5-C7-C9-C10 -177° | 0.70
5: C1-O2-C3-C4 180°; O2-C3-C4-C5 -176°; C3-C4-C5-O6 -109°; C4-C5-C7-O8 42°; C5-C7-C9-C10 63° | 0.73

NC(=O)c1cccc(C(=O)CC2CC2)c1

1: H16-N1-C2-O3 7°; N1-C2-C4-C5 166°; C7-C8-C9-O10 -178°; C8-C9-C11-C12 -177°; C9-C11-C12-C13 88° | 0.00
2: H16-N1-C2-O3 -160°; N1-C2-C4-C5 20°; C7-C8-C9-O10 -5°; C8-C9-C11-C12 -73°; C9-C11-C12-C13 -146° | 0.13
3: H16-N1-C2-O3 9°; N1-C2-C4-C5 -19°; C7-C8-C9-O10 -1°; C8-C9-C11-C12 -178°; C9-C11-C12-C13 88° | 0.21
4: H16-N1-C2-O3 158°; N1-C2-C4-C5 159°; C7-C8-C9-O10 -6°; C8-C9-C11-C12 -173°; C9-C11-C12-C13 86° | 0.71
5: H16-N1-C2-O3 -7°; N1-C2-C4-C5 -166°; C7-C8-C9-O10 171°; C8-C9-C11-C12 -91°; C9-C11-C12-C13 86° | 0.74